Heats of reaction (computed, gas phase, 298.15 K, ±1.8 to 4 kJ/mol)

reaction	ΔH (kJ/mol)	ΔG (kJ/mol)
CN(C)c1cccc(NCC(C)(C)CCl)c1 + Cl (hydrogen chloride) = CN(C)c1cccc(NCC(C)(C)C)c1 + ClCl (chlorine)	125.4	120.1
CN(C)c1ccc(Cl)c(NCC(C)(C)C)c1 + Cl (hydrogen chloride) = CN(C)c1cccc(NCC(C)(C)C)c1 + ClCl (chlorine)	130.7	128.2
S=C(NS)NCOCCl + Cl (hydrogen chloride) = COCNC(=S)NS + ClCl (chlorine)	128.2	124.6
COC(Cl)NC(=S)NS + Cl (hydrogen chloride) = COCNC(=S)NS + ClCl (chlorine)	130.6	128.7
CC(=O)O (acetic acid) + CCc1ccc(N)cc1 = CCc1ccc(NC(C)=O)cc1 + O (water)	-6.9	-1.4
CCc1ccc(NC(C)=O)cc1[N+](=O)[O-] + O (water) = CCc1ccc(NC(C)=O)cc1 + O[N+](=O)[O-] (nitric acid)	119.8	111.4
CCc1ccc2c([N+](=O)[O-])cc([N+](=O)[O-])cc2n1 + O (water) = CCc1ccc2ccc([N+](=O)[O-])cc2n1 + O[N+](=O)[O-] (nitric acid)	102.4	96.5
CCc1ccc2ccc(N)cc2n1 + 2 O (water) = CCc1ccc2ccc([N+](=O)[O-])cc2n1 + 3 [H][H] (hydrogen)	462.6	449.2
CN(C)c1ccc(O[N+](=O)[O-])c(Cl)c1 + Cl (hydrogen chloride) = CN(C)c1ccc(O[N+](=O)[O-])cc1 + ClCl (chlorine)	119.3	116.4
CN(C)c1ccc(O[N+](=O)[O-])cc1Cl + Cl (hydrogen chloride) = CN(C)c1ccc(O[N+](=O)[O-])cc1 + ClCl (chlorine)	109.2	104.1
CCc1cccc(NCN)c1[N+](=O)[O-] + O (water) = CCc1cccc(NCN)c1 + O[N+](=O)[O-] (nitric acid)	122.1	112.7
CCc1cccc(NCN)c1Cl + Cl (hydrogen chloride) = CCc1cccc(NCN)c1 + ClCl (chlorine)	130.2	125.8
[SiH3]C=CC(Br)CBr = C=CC=C[SiH3] + BrBr (bromine)	104.2	58.9
OCCC=C[SiH3] = C=CC=C[SiH3] + O (water)	22.2	-23.2
CC(=O)O (acetic acid) + CCc1cc(S)oc1N = CCc1cc(S)oc1NC(C)=O + O (water)	-7.8	-0.3
CCc1cc(S)oc1NC(=O)CCl + Cl (hydrogen chloride) = CCc1cc(S)oc1NC(C)=O + ClCl (chlorine)	110.2	104.9